# Conformers, calculated (gas phase, atoms numbered as in the SMILES, hydrogens last, ±0.1 kcal/mol)

## O=S(=O)(N[C@@]1(N[C@@H](Br)B(O)O)CCCCO1)[C@H]1CCS1

conformer,shape,energy above the lowest (kcal/mol)
1,O1-S2-N4-C5 16°; S2-N4-C5-N6 172°; N4-C5-N6-C7 -74°; C5-N6-C7-Br8 77°; N6-C7-B9-O10 -9°; N4 on C5 equatorial; N6 on C5 axial,0.00
2,O1-S2-N4-C5 159°; S2-N4-C5-N6 49°; N4-C5-N6-C7 63°; C5-N6-C7-Br8 78°; N6-C7-B9-O10 65°; hydrogen bond O10-H···O3 1.85 Å,2.97
3,O1-S2-N4-C5 -178°; S2-N4-C5-N6 176°; N4-C5-N6-C7 -72°; C5-N6-C7-Br8 77°; N6-C7-B9-O10 152°,5.23
4,O1-S2-N4-C5 171°; S2-N4-C5-N6 -70°; N4-C5-N6-C7 165°; C5-N6-C7-Br8 72°; N6-C7-B9-O10 -28°,8.20
5,O1-S2-N4-C5 168°; S2-N4-C5-N6 57°; N4-C5-N6-C7 164°; C5-N6-C7-Br8 71°; N6-C7-B9-O10 148°; hydrogen bond N6-H···O3 2.17 Å,10.58

## O=S(=O)(N[C@@]1(N[C@H](Br)B(O)O)CCCCO1)[C@H]1CCS1

conformer,shape,energy above the lowest (kcal/mol)
1,O1-S2-N4-C5 67°; S2-N4-C5-N6 78°; N4-C5-N6-C7 71°; C5-N6-C7-Br8 78°; N6-C7-B9-O10 36°; hydrogen bond N4-H···O10 1.97 Å,0.00
2,O1-S2-N4-C5 38°; S2-N4-C5-N6 162°; N4-C5-N6-C7 -72°; C5-N6-C7-Br8 -90°; N6-C7-B9-O10 -25°; N4 on C5 equatorial; N6 on C5 axial; hydrogen bond O10-H···N6 2.30 Å,0.00
3,O1-S2-N4-C5 -174°; S2-N4-C5-N6 -84°; N4-C5-N6-C7 -69°; C5-N6-C7-Br8 -82°; N6-C7-B9-O10 75°,2.78
4,O1-S2-N4-C5 159°; S2-N4-C5-N6 -158°; N4-C5-N6-C7 -63°; C5-N6-C7-Br8 85°; N6-C7-B9-O10 106°,3.44
5,O1-S2-N4-C5 20°; S2-N4-C5-N6 179°; N4-C5-N6-C7 -61°; C5-N6-C7-Br8 -77°; N6-C7-B9-O10 -150°,3.75